Calculated conformers (gas phase, atoms numbered as in the SMILES, hydrogens last, ±0.1 kcal/mol):

CC(=O)C/C=C/C=N/N(C)C:

conformer: shape, energy above the lowest (kcal/mol)
- 1: C1-C2-C4-C5 84°; C2-C4-C5-C6 -113°; C5-C6-C7-N8 -179°; C7-N8-N9-C10 154°, 0.00
- 2: C1-C2-C4-C5 -84°; C2-C4-C5-C6 114°; C5-C6-C7-N8 -179°; C7-N8-N9-C10 154°, 0.02
- 3: C1-C2-C4-C5 164°; C2-C4-C5-C6 -130°; C5-C6-C7-N8 180°; C7-N8-N9-C10 -153°, 0.16
- 4: C1-C2-C4-C5 -69°; C2-C4-C5-C6 -108°; C5-C6-C7-N8 179°; C7-N8-N9-C10 -18°, 1.00

CC(=O)C/C=C\C=N/N(C)C:

- 1: C1-C2-C4-C5 167°; C2-C4-C5-C6 -104°; C5-C6-C7-N8 53°; C7-N8-N9-C10 62°, 0.00
- 2: C1-C2-C4-C5 -82°; C2-C4-C5-C6 111°; C5-C6-C7-N8 170°; C7-N8-N9-C10 -77°, 0.32
- 3: C1-C2-C4-C5 -177°; C2-C4-C5-C6 137°; C5-C6-C7-N8 -167°; C7-N8-N9-C10 76°, 0.37
- 4: C1-C2-C4-C5 69°; C2-C4-C5-C6 82°; C5-C6-C7-N8 -170°; C7-N8-N9-C10 -163°, 1.00

O=[N+]([O-])c1nc(O)cs1:

- 1: O1-N2-C4-N5 180°; N5-C6-O7-H10 -1°, 0.00
- 2: O1-N2-C4-N5 1°; N5-C6-O7-H10 -180°, 3.40

CC(=O)NC/C=N/COC(C)=O:

- 1: C1-C2-N4-C5 179°; C2-N4-C5-C6 -174°; N4-C5-C6-N7 0°; C6-N7-C8-O9 -1°; N7-C8-O9-C10 178°, 0.00
- 2: C1-C2-N4-C5 178°; C2-N4-C5-C6 -175°; N4-C5-C6-N7 0°; C6-N7-C8-O9 1°; N7-C8-O9-C10 -179°, 0.00
- 3: C1-C2-N4-C5 -180°; C2-N4-C5-C6 179°; N4-C5-C6-N7 0°; C6-N7-C8-O9 130°; N7-C8-O9-C10 85°, 1.17
- 4: C1-C2-N4-C5 1°; C2-N4-C5-C6 177°; N4-C5-C6-N7 0°; C6-N7-C8-O9 120°; N7-C8-O9-C10 -78°, 3.89